Reaction thermochemistry, calculated (gas phase, 298.15 K, from a machine-learned potential, ±0.6 kcal/mol):

reaction,type,ΔH (kcal/mol),Gibbs energy of reaction (kcal/mol)
CCNc1c[nH]cn1 + ClCl (chlorine) ⇌ ClCCNc1c[nH]cn1 + Cl (hydrogen chloride),chlorination of a saturated carbon,-29.2,-28.4
CCNc1c[nH]cn1 + C (methane) ⇌ CC (ethane) + CNc1c[nH]cn1,exchange of groups with methane,4.5,3.7
CCNc1c[nH]cn1 + ClCl (chlorine) ⇌ CCNc1nc[nH]c1Cl + Cl (hydrogen chloride),chlorination of the aromatic ring,-25.6,-25.2
CCNc1c[nH]cn1 + O[N+](=O)[O-] (nitric acid) ⇌ CCNc1c[nH]c([N+](=O)[O-])n1 + O (water),nitration of the aromatic ring with nitric acid,-27.8,-26.4
CCNc1c[nH]cn1 + ClCl (chlorine) ⇌ CCNc1c[nH]c(Cl)n1 + Cl (hydrogen chloride),chlorination of the aromatic ring,-27.6,-27.2
CCNc1c[nH]cn1 + O[N+](=O)[O-] (nitric acid) ⇌ CCNc1nc[nH]c1[N+](=O)[O-] + O (water),nitration of the aromatic ring with nitric acid,-35.8,-34.1
CCNc1c[nH]cn1 + ClCl (chlorine) ⇌ CC(Cl)Nc1c[nH]cn1 + Cl (hydrogen chloride),chlorination of a saturated carbon,-33.0,-32.1
CCNc1cccnc1 + ClCl (chlorine) ⇌ CCNc1cncc(Cl)c1 + Cl (hydrogen chloride),chlorination of the aromatic ring,-29.2,-28.7
CCNc1cccnc1 + ClCl (chlorine) ⇌ ClCCNc1cccnc1 + Cl (hydrogen chloride),chlorination of a saturated carbon,-28.4,-27.7
CCNc1cccnc1 + ClCl (chlorine) ⇌ CC(Cl)Nc1cccnc1 + Cl (hydrogen chloride),chlorination of a saturated carbon,-34.5,-33.6
CCNc1cccnc1 + C (methane) ⇌ CC (ethane) + CNc1cccnc1,exchange of groups with methane,4.5,3.8
CCNc1cccnc1 + ClCl (chlorine) ⇌ CCNc1cccnc1Cl + Cl (hydrogen chloride),chlorination of the aromatic ring,-33.0,-32.4
CCNc1cccnc1 + O[N+](=O)[O-] (nitric acid) ⇌ CCNc1cnccc1[N+](=O)[O-] + O (water),nitration of the aromatic ring with nitric acid,-31.0,-29.5
CCNc1cccnc1 + O[N+](=O)[O-] (nitric acid) ⇌ CCNc1cncc([N+](=O)[O-])c1 + O (water),nitration of the aromatic ring with nitric acid,-29.7,-28.4
CCNc1ncco1 + ClCl (chlorine) ⇌ CCNc1nc(Cl)co1 + Cl (hydrogen chloride),chlorination of the aromatic ring,-27.2,-26.8
CCNc1ncco1 + ClCl (chlorine) ⇌ ClCCNc1ncco1 + Cl (hydrogen chloride),chlorination of a saturated carbon,-29.5,-28.8
CCNc1ncco1 + ClCl (chlorine) ⇌ CCNc1ncc(Cl)o1 + Cl (hydrogen chloride),chlorination of the aromatic ring,-25.3,-24.9
CCNc1ncco1 + ClCl (chlorine) ⇌ CC(Cl)Nc1ncco1 + Cl (hydrogen chloride),chlorination of a saturated carbon,-30.6,-29.9
CCNc1ncco1 + O[N+](=O)[O-] (nitric acid) ⇌ CCNc1nc([N+](=O)[O-])co1 + O (water),nitration of the aromatic ring with nitric acid,-26.5,-25.4
CCNc1ncco1 + C (methane) ⇌ CC (ethane) + CNc1ncco1,exchange of groups with methane,4.7,3.7
CCNc1ncco1 + O[N+](=O)[O-] (nitric acid) ⇌ CCNc1ncc([N+](=O)[O-])o1 + O (water),nitration of the aromatic ring with nitric acid,-25.5,-24.4
CCOC(=O)C1(N)CN1 + C (methane) ⇌ CC1(N)CN1 + CCOC=O,exchange of groups with methane,8.0,5.9
CCOC(=O)C1(N)CN1 + O (water) ⇌ CCO (ethanol) + NC1(C(=O)O)CN1,hydrolysis of the C(=O)-O bond,2.9,1.8
CCOC(=O)C1(N)CN1 + ClCl (chlorine) ⇌ NC1(C(=O)OCCCl)CN1 + Cl (hydrogen chloride),chlorination of a saturated carbon,-26.8,-25.9
CCOC(=O)C1(N)CN1 + ClCl (chlorine) ⇌ CC(Cl)OC(=O)C1(N)CN1 + Cl (hydrogen chloride),chlorination of a saturated carbon,-30.4,-29.5